# Computed bond dissociation enthalpy by substituent (gas phase, 298.15 K, machine-learned potential, ±1.8 kJ/mol)

substituent: molecule | product | bond dissociation enthalpy (kJ/mol)
- bromo: CC(Br)CO | [CH2]C(Br)CO + [H] | 417
- dimethylphosphoryl: CC(CO)P(C)(C)=O | [CH2]C(CO)P(C)(C)=O + [H] | 419
- mercapto: CC(S)CO | [CH2]C(S)CO + [H] | 422
- carbamoyl: CC(CO)C(N)=O | [CH2]C(CO)C(N)=O + [H] | 423
- acetyl: CC(=O)C(C)CO | [CH2]C(CO)C(C)=O + [H] | 424
- methylsulfonyl: CC(CO)S(C)(=O)=O | [CH2]C(CO)S(C)(=O)=O + [H] | 424
- phosphono: CC(CO)P(=O)(O)O | [CH2]C(CO)P(=O)(O)O + [H] | 424
- methyl: CC(C)CO | [CH2]C(C)CO + [H] | 425
- aminomethyl: CC(CN)CO | [CH2]C(CN)CO + [H] | 425
- cyclopropyl: CC(CO)C1CC1 | [CH2]C(CO)C1CC1 + [H] | 426
- methoxy: COC(C)CO | [CH2]C(CO)OC + [H] | 426
- vinyl: C=CC(C)CO | [CH2]C(C=C)CO + [H] | 427
- carboxy: CC(CO)C(=O)O | [CH2]C(CO)C(=O)O + [H] | 428
- acetamido: CC(=O)NC(C)CO | [CH2]C(CO)NC(C)=O + [H] | 428
- ethynyl: C#CC(C)CO | C#CC([CH2])CO + [H] | 429
- trifluoromethyl: CC(CO)C(F)(F)F | [CH2]C(CO)C(F)(F)F + [H] | 430
- nitrosooxy: CC(CO)ON=O | [CH2]C(CO)ON=O + [H] | 430
- cyano: CC(C#N)CO | [CH2]C(C#N)CO + [H] | 431
- fluoro: CC(F)CO | [CH2]C(F)CO + [H] | 431
- acetoxy: CC(=O)OC(C)CO | [CH2]C(CO)OC(C)=O + [H] | 432